# Computed reaction enthalpies from bond strengths (isolated molecules, 298.15 K, bond dissociation enthalpies in kJ/mol, ±3 kJ/mol)

N#CC1C(=O)OCC1c1ccc([N+](=O)[O-])cc1 + BrBr (bromine) → N#CC1C(=O)OCC1Br + O=[N+]([O-])c1ccc(Br)cc1; broken C-C in N#CC1C(=O)OCC1c1ccc([N+](=O)[O-])cc1 427, Br-Br in BrBr (bromine) 192; formed C-Br in N#CC1C(=O)OCC1Br 284, C-Br in O=[N+]([O-])c1ccc(Br)cc1 342; ΔH 619 - 626 = -7 kJ/mol